Calculated tautomeric equilibria (gas phase, 298.15 K, ±0.5 kcal/mol):

tautomer A: tautomer B | ΔH (A to B) (kcal/mol) | ΔG (A to B) (kcal/mol) | B at equilibrium (%)
C#CCCC(C)C(C)=O: C#CCCC(C)=C(C)O | 10.8 | 11.1 | <1
C#CCCC(C)C(C)=O: C#CCCC(C)C(=C)O | 11.4 | 12.0 | <1
C#CCC(=O)NCC(=O)O: C#CCC(=O)NC=C(O)O | 19.2 | 20.5 | <1
C#CCC(=O)NCC(=O)O: C#CCC(O)=NCC(=O)O | 15.3 | 15.7 | <1
C#CCC(=O)NCC(=O)O: C#CCC(O)=NC=C(O)O | 33.3 | 33.9 | <1
C#CCC(=O)NCC(=O)O: C#CC=C(O)NC=C(O)O | 38.7 | 39.3 | <1
CC(=O)c1cccc(C(=O)CC(=O)O)c1: C=C(O)c1cccc(C(=O)C=C(O)O)c1 | 15.5 | 17.0 | <1
CC(=O)c1cccc(C(=O)CC(=O)O)c1: C=C(O)c1cccc(C(=O)CC(=O)O)c1 | 11.2 | 11.9 | <1
CC(=O)c1cccc(C(=O)CC(=O)O)c1: CC(=O)c1cccc(C(=O)C=C(O)O)c1 | 3.3 | 4.5 | <1
CC(=O)c1cccc(C(=O)CC(=O)O)c1: C=C(O)c1cccc(C(O)=CC(=O)O)c1 | 8.9 | 10.4 | <1
CC(=O)NC1CCCCC1C: CC(O)=NC1CCCCC1C | 13.9 | 14.7 | <1
CC(=O)NC1CCCCC1C: C=C(O)NC1CCCCC1C | 26.1 | 27.1 | <1
CC(=O)c1c[nH]c2cc(CN)ccc12: C=C(O)c1c[nH]c2cc(CN)ccc12 | 14.0 | 14.6 | <1
CC(=O)c1c[nH]c2cc(CN)ccc12: C=C(O)C1C=Nc2cc(CN)ccc21 | 26.9 | 27.3 | <1
CC(=O)c1c[nH]c2cc(CN)ccc12: CC(=O)C1C=Nc2cc(CN)ccc21 | 15.3 | 15.2 | <1
CC(=O)c1c[nH]c2cc(CN)ccc12: CC(O)=C1C=Nc2cc(CN)ccc21 | 15.9 | 16.0 | <1
NCc1ccnc(O)n1: NCc1cc[nH]c(=O)n1 | 1.7 | 1.2 | 12
NCc1ccnc(O)n1: NCc1ccnc(=O)[nH]1 | 1.6 | 1.5 | 7
CC(=O)NC1CSNC(Cl)CC1N: C=C(O)NC1CSNC(Cl)CC1N | 26.7 | 27.4 | <1
CC(=O)NC1CSNC(Cl)CC1N: CC(O)=NC1CSNC(Cl)CC1N | 15.7 | 15.8 | <1
COC(=O)CC(C)CC(C)=O: COC(O)=CC(C)C=C(C)O | 35.2 | 35.5 | <1
COC(=O)CC(C)CC(C)=O: COC(=O)CC(C)C=C(C)O | 12.1 | 11.6 | <1
COC(=O)CC(C)CC(C)=O: C=C(O)CC(C)C=C(O)OC | 38.5 | 38.9 | <1
COC(=O)CC(C)CC(C)=O: C=C(O)CC(C)CC(=O)OC | 13.5 | 13.3 | <1
CC(=O)N[SiH2]CCN: C=C(O)N[SiH2]CCN | 22.3 | 24.1 | <1
CC(=O)N[SiH2]CCN: CC(O)=N[SiH2]CCN | 11.5 | 12.4 | <1
CC(C)(C)C1CC(N)CCC1=O: CC(C)(C)C1=C(O)CCC(N)C1 | 12.4 | 12.1 | <1
CC(C)(C)C1CC(N)CCC1=O: CC(C)(C)C1CC(N)CC=C1O | 11.1 | 11.1 | <1
NCC(=O)Cc1ccccc1: N=CC(O)Cc1ccccc1 | 6.7 | 7.7 | <1
NCC(=O)Cc1ccccc1: NC=C(O)Cc1ccccc1 | 6.3 | 6.9 | <1
NCC(=O)Cc1ccccc1: NCC(O)=Cc1ccccc1 | 5.7 | 6.8 | <1
NCCC(=S)CCl: NCC=C(S)CCl | 0.0 | -0.6 | 72
NCCC(=S)CCl: NCCC(S)=CCl | -1.4 | -1.5 | 93